# Computed conformers (isolated molecules, atoms numbered as in the SMILES, hydrogens last, ±0.004 eV)

## CCO[C@H]1CCNC[C@]1(C)Cl

conformer	shape	ΔE (eV)
1	C1-C2-O3-C4 -179°; C2-O3-C4-C5 85°; O3 on C4 axial; C10 on C9 equatorial; Cl11 on C9 axial	0.000
2	C1-C2-O3-C4 -73°; C2-O3-C4-C5 116°; O3 on C4 axial; C10 on C9 equatorial; Cl11 on C9 axial	0.047
3	C1-C2-O3-C4 -174°; C2-O3-C4-C5 158°	0.181
4	C1-C2-O3-C4 174°; C2-O3-C4-C5 68°	0.230
5	C1-C2-O3-C4 -81°; C2-O3-C4-C5 155°	0.234

## CCO[C@H]1CCNC[C@@]1(C)Cl

conformer	shape	ΔE (eV)
1	C1-C2-O3-C4 174°; C2-O3-C4-C5 73°; O3 on C4 equatorial; C10 on C9 equatorial; Cl11 on C9 axial	0.000
2	C1-C2-O3-C4 85°; C2-O3-C4-C5 86°; O3 on C4 equatorial; C10 on C9 equatorial; Cl11 on C9 axial	0.044
3	C1-C2-O3-C4 -179°; C2-O3-C4-C5 94°; O3 on C4 axial; C10 on C9 axial; Cl11 on C9 equatorial	0.092
4	C1-C2-O3-C4 161°; C2-O3-C4-C5 -59°; O3 on C4 equatorial; C10 on C9 equatorial; Cl11 on C9 axial	0.106
5	C1-C2-O3-C4 82°; C2-O3-C4-C5 93°; O3 on C4 axial; C10 on C9 axial; Cl11 on C9 equatorial	0.128

## CCO[C@H]1CCNC[C@]1(F)CCO

conformer	shape	ΔE (eV)
1	C1-C2-O3-C4 -174°; C2-O3-C4-C5 -49°; C8-C9-C11-C12 177°; C9-C11-C12-O13 86°; C11-C12-O13-H31 -67°; O3 on C4 equatorial; F10 on C9 axial; C11 on C9 equatorial; hydrogen bond O13-H···O3 1.85 Å	0.000
2	C1-C2-O3-C4 -179°; C2-O3-C4-C5 90°; C8-C9-C11-C12 -51°; C9-C11-C12-O13 -63°; C11-C12-O13-H31 -175°; O3 on C4 equatorial; F10 on C9 axial; C11 on C9 equatorial	0.085
3	C1-C2-O3-C4 84°; C2-O3-C4-C5 86°; C8-C9-C11-C12 146°; C9-C11-C12-O13 -76°; C11-C12-O13-H31 66°; O3 on C4 equatorial; F10 on C9 axial; C11 on C9 equatorial	0.102
4	C1-C2-O3-C4 178°; C2-O3-C4-C5 78°; C8-C9-C11-C12 170°; C9-C11-C12-O13 -164°; C11-C12-O13-H31 -179°; O3 on C4 equatorial; F10 on C9 axial; C11 on C9 equatorial	0.117

## CCO[C@H]1CCNC[C@H]1Cl

conformer	shape	ΔE (eV)
1	C1-C2-O3-C4 -171°; C2-O3-C4-C5 176°; O3 on C4 equatorial; Cl10 on C9 axial	0.000
2	C1-C2-O3-C4 174°; C2-O3-C4-C5 70°; O3 on C4 equatorial; Cl10 on C9 axial	0.040
3	C1-C2-O3-C4 -82°; C2-O3-C4-C5 160°; O3 on C4 equatorial; Cl10 on C9 axial	0.077
4	C1-C2-O3-C4 -173°; C2-O3-C4-C5 176°; O3 on C4 equatorial; Cl10 on C9 axial	0.082
5	C1-C2-O3-C4 -111°; C2-O3-C4-C5 67°; O3 on C4 equatorial; Cl10 on C9 axial	0.111